Relaxed molecules: calculated positions (nm); atoms in no particular order

atom x y z
C1 0.0019 0.0909 -0.0110
N2 0.1341 0.1255 0.1832
H3 -0.1364 0.3656 -0.3833
H4 -0.1647 0.2043 -0.4475
H5 0.0659 0.3186 -0.2545
C6 -0.1799 0.2685 -0.3606
H7 -0.0155 -0.2707 -0.1250
H8 0.1450 -0.2764 -0.0490
C9 -0.1172 0.2084 -0.2381
H10 -0.1816 -0.0189 0.0065
C11 -0.0446 -0.3197 0.1321
C12 0.0658 0.0359 0.1112
C13 -0.1856 0.1135 -0.1618
H14 -0.1091 -0.3755 0.0645
C15 -0.1271 0.0549 -0.0505
N16 -0.0106 -0.1939 0.0689
H17 0.2229 -0.0660 0.4443
H18 0.0431 -0.3822 0.1543
C19 0.1119 -0.1352 0.2732
C20 0.0113 0.2443 -0.1979
H21 0.1685 0.2179 -0.0537
H22 -0.2873 0.2811 -0.3474
H23 0.1055 -0.2369 0.3089
C24 0.0556 -0.0998 0.1508
H25 -0.0989 -0.3017 0.2246
C26 0.0534 -0.2169 -0.0601
C27 0.1896 0.0884 0.2988
C28 0.0699 0.1873 -0.0856
H29 -0.2864 0.0856 -0.1899
H30 0.0786 -0.1227 -0.1077
C31 0.1788 -0.0400 0.3491
H32 0.2427 0.1655 0.3530

Bonds of each atom but hydrogen, with their lengths:
C1: C12 0.1485, C15 0.1396, C28 0.1396
N2: C12 0.1337, C27 0.1335
C6: H3 0.1088, H4 0.1091, C9 0.1502, H22 0.1089
C9: C6 0.1502, C13 0.1397, C20 0.1393
C11: H14 0.1088, N16 0.1448, H18 0.1100, H25 0.1088
C12: C1 0.1485, N2 0.1337, C24 0.1417
C13: C9 0.1397, C15 0.1387, H29 0.1083
C15: C1 0.1396, H10 0.1080, C13 0.1387
N16: C11 0.1448, C24 0.1412, C26 0.1458
C19: H23 0.1080, C24 0.1393, C31 0.1389
C20: H5 0.1082, C9 0.1393, C28 0.1389
C24: C12 0.1417, N16 0.1412, C19 0.1393
C26: H7 0.1089, H8 0.1098, N16 0.1458, H30 0.1085
C27: N2 0.1335, C31 0.1383, H32 0.1082
C28: C1 0.1396, C20 0.1389, H21 0.1081
C31: H17 0.1081, C19 0.1389, C27 0.1383

Aromatic bonds: C1:C15, C1:C28, N2:C12, N2:C27, C9:C13, C9:C20, C12:C24, C13:C15, C19:C24, C19:C31, C20:C28, C27:C31

SMILES: Cc1ccc(-c2ncccc2N(C)C)cc1

Atoms in the order of the SMILES: C6, C9, C20, C28, C1, C12, N2, C27, C31, C19, C24, N16, C11, C26, C15, C13


atom x y z
H1 0.3016 0.0340 0.0306
C2 0.0953 -0.0241 -0.0022
H3 0.1404 0.1564 -0.1117
C4 0.0574 0.1140 -0.0548
H5 -0.0463 0.0472 -0.2313
C6 -0.0215 -0.0855 0.0743
H7 -0.0419 -0.0239 0.1623
O8 -0.2197 0.1351 0.0356
H9 -0.2683 0.0334 -0.1377
C10 0.2206 -0.0142 0.0853
H11 0.0049 -0.1852 0.1098
C12 -0.1464 -0.0924 -0.0128
H13 -0.0959 0.2068 -0.1759
N14 0.3013 -0.2508 0.1632
C15 -0.1842 0.0443 -0.0687
H16 0.0385 0.1805 0.0298
H17 -0.2303 -0.1332 0.0441
H18 0.1188 -0.0887 -0.0875
C19 -0.0672 0.1072 -0.1424
H20 0.1995 0.0469 0.1733
H21 -0.2940 0.0980 0.0836
C22 0.2671 -0.1454 0.1301
H23 -0.1294 -0.1604 -0.0966

Bonds of each atom but hydrogen, with their lengths:
C2: C4 0.1526, C6 0.1525, C10 0.1531, H18 0.1096
C4: C2 0.1526, H3 0.1092, H16 0.1093, C19 0.1525
C6: C2 0.1525, H7 0.1093, H11 0.1091, C12 0.1524
O8: C15 0.1428, H21 0.0959
C10: H1 0.1090, C2 0.1531, H20 0.1092, C22 0.1462
C12: C6 0.1524, C15 0.1524, H17 0.1093, H23 0.1092
N14: C22 0.1156
C15: O8 0.1428, H9 0.1093, C12 0.1524, C19 0.1519
C19: C4 0.1525, H5 0.1093, H13 0.1089, C15 0.1519
C22: C10 0.1462, N14 0.1156

Triple bond: N14#C22

SMILES: N#CC[C@H]1CC[C@@H](O)CC1

Atoms in the order of the SMILES: N14, C22, C10, C2, C6, C12, C15, O8, C19, C4